**Bonds broken and formed (computed, isolated molecules, 298.15 K, bond dissociation enthalpies in kcal/mol, from a machine-learned potential, ±0.6 kcal/mol)**

O=C(CBr)Cc1ccccc1 + ammonia, N -> aniline, Nc1ccccc1 + CC(=O)CBr; broken C-C in O=C(CBr)Cc1ccccc1 97.2, N-H in ammonia, N 107.2; formed C-N in aniline, Nc1ccccc1 103.9, C-H in CC(=O)CBr 95.9; ΔH 204.4 - 199.8 = 4.6 kcal/mol

CC(=O)Oc1oc(Cl)cc1C(=O)O + hydrogen chloride, Cl -> CC(=O)Oc1oc(Cl)cc1Cl + formic acid, O=CO; broken C-C in CC(=O)Oc1oc(Cl)cc1C(=O)O 115.4, Cl-H in hydrogen chloride, Cl 103.0; formed C-Cl in CC(=O)Oc1oc(Cl)cc1Cl 100.9, C-H in formic acid, O=CO 98.4; ΔH 218.4 - 199.3 = 19.1 kcal/mol